## Bonds broken and formed (calculated, gas phase, 298.15 K, bond dissociation enthalpies in kJ/mol, ±2 kJ/mol)

CC(=O)Nc1ccc(N)nn1 + O -> CC(=O)NO + Nc1cccnn1; broken N-C in CC(=O)Nc1ccc(N)nn1 466.8, O-H in O 496.4; formed N-O in CC(=O)NO 294.1, C-H in Nc1cccnn1 458.3; ΔH 963.2 - 752.4 = 210.8 kJ/mol